## Conformers of CC(=O)OC[C@@H](O)[C@H](C)O (computed, gas phase, atoms numbered as in the SMILES, hydrogens last, from a machine-learned potential, ±0.4 kJ/mol)

conformer  shape                                                                                                                                                       ΔE (kJ/mol)
1          C1-C2-O4-C5 -175°; C2-O4-C5-C6 -73°; O4-C5-C6-O7 97°; C5-C6-O7-H17 -43°; C5-C6-C8-C9 65°; hydrogen bond O7-H···O3 1.90 Å                                    0.00
2          C1-C2-O4-C5 -176°; C2-O4-C5-C6 -73°; O4-C5-C6-O7 93°; C5-C6-O7-H17 -42°; C5-C6-C8-C9 -57°; hydrogen bond O7-H···O3 1.88 Å; hydrogen bond O10-H···O7 2.19 Å  3.11
3          C1-C2-O4-C5 -175°; C2-O4-C5-C6 -78°; O4-C5-C6-O7 88°; C5-C6-O7-H17 -33°; C5-C6-C8-C9 -179°; hydrogen bond O7-H···O3 1.88 Å                                  5.39
4          C1-C2-O4-C5 179°; C2-O4-C5-C6 178°; O4-C5-C6-O7 65°; C5-C6-O7-H17 -62°; C5-C6-C8-C9 -58°                                                                    7.61
5          C1-C2-O4-C5 180°; C2-O4-C5-C6 88°; O4-C5-C6-O7 65°; C5-C6-O7-H17 -60°; C5-C6-C8-C9 -57°; hydrogen bond O10-H···O7 2.25 Å                                    9.54